## Computed conformers (gas phase, atoms numbered as in the SMILES, hydrogens last, ±0.4 kJ/mol)

### O=S(=O)(Nc1ccc[nH]1)[C@H]1CC[C@H]2CSCC[C@H]3NCSC[C@]23C1

conformer	shape	energy above the lowest (kJ/mol)
1	O1-S2-N4-C5 -173°; S2-N4-C5-C6 -130°; O1-S2-C10-C11 63°; S2 on C10 equatorial; C14 on C13 axial; C22 on C23 axial; C18 on C23 equatorial; C17 on C18 equatorial; C24 on C23 axial; C13 on C23 equatorial; hydrogen bond N9-H···O3 2.25 Å	0.00
2	O1-S2-N4-C5 -170°; S2-N4-C5-C6 -131°; O1-S2-C10-C11 -48°; S2 on C10 equatorial; C14 on C13 axial; C22 on C23 axial; C18 on C23 equatorial; C17 on C18 equatorial; C24 on C23 axial; C13 on C23 equatorial; hydrogen bond N9-H···O3 2.23 Å	3.29
3	O1-S2-N4-C5 -179°; S2-N4-C5-C6 110°; O1-S2-C10-C11 -78°; S2 on C10 equatorial; C14 on C13 axial; C22 on C23 axial; C18 on C23 equatorial; C17 on C18 equatorial; C24 on C23 axial; C13 on C23 equatorial	7.55
4	O1-S2-N4-C5 -61°; S2-N4-C5-C6 -119°; O1-S2-C10-C11 176°	20.41

### O=S(=O)(Nc1ccc[nH]1)[C@H]1CC[C@H]2CSCC[C@@H]3NCSC[C@@]23C1

conformer	shape	energy above the lowest (kJ/mol)
1	O1-S2-N4-C5 -177°; S2-N4-C5-C6 122°; O1-S2-C10-C11 -60°; S2 on C10 axial; C14 on C13 equatorial; C22 on C23 axial; C18 on C23 equatorial; C17 on C18 equatorial; C24 on C23 axial; C13 on C23 equatorial	0.00
2	O1-S2-N4-C5 -53°; S2-N4-C5-C6 -124°; O1-S2-C10-C11 46°	2.90
3	O1-S2-N4-C5 -54°; S2-N4-C5-C6 -125°; O1-S2-C10-C11 45°; hydrogen bond N9-H···O1 2.29 Å	11.13
4	O1-S2-N4-C5 154°; S2-N4-C5-C6 -51°; O1-S2-C10-C11 177°; S2 on C10 axial; C14 on C13 equatorial; C22 on C23 axial; C18 on C23 equatorial; C17 on C18 equatorial; C24 on C23 axial; C13 on C23 equatorial	25.30

### O=S(=O)(Nc1ccc[nH]1)[C@H]1CC[C@@H]2CSCC[C@H]3NCSC[C@]23C1

conformer	shape	energy above the lowest (kJ/mol)
1	O1-S2-N4-C5 -178°; S2-N4-C5-C6 -130°; O1-S2-C10-C11 64°; S2 on C10 equatorial; C14 on C13 equatorial; C22 on C23 axial; C18 on C23 equatorial; C17 on C18 equatorial; C24 on C23 axial; C13 on C23 equatorial; hydrogen bond N9-H···O3 2.20 Å	0.00
2	O1-S2-N4-C5 179°; S2-N4-C5-C6 110°; O1-S2-C10-C11 -82°; S2 on C10 equatorial; C14 on C13 equatorial; C22 on C23 axial; C18 on C23 equatorial; C17 on C18 equatorial; C24 on C23 axial; C13 on C23 equatorial	5.66
3	O1-S2-N4-C5 -171°; S2-N4-C5-C6 -131°; O1-S2-C10-C11 -49°; S2 on C10 equatorial; C14 on C13 equatorial; C22 on C23 axial; C18 on C23 equatorial; C17 on C18 equatorial; C24 on C23 axial; C13 on C23 equatorial; hydrogen bond N9-H···O3 2.24 Å	10.22
4	O1-S2-N4-C5 49°; S2-N4-C5-C6 130°; O1-S2-C10-C11 -48°; S2 on C10 equatorial; C14 on C13 equatorial; C22 on C23 axial; C18 on C23 equatorial; C17 on C18 equatorial; C24 on C23 axial; C13 on C23 equatorial; hydrogen bond N9-H···O1 2.23 Å	11.90
5	O1-S2-N4-C5 -173°; S2-N4-C5-C6 -131°; O1-S2-C10-C11 62°; S2 on C10 equatorial; C14 on C13 equatorial; C22 on C23 axial; C18 on C23 equatorial; C17 on C18 equatorial; C24 on C23 axial; C13 on C23 equatorial; hydrogen bond N9-H···O3 2.24 Å	16.92

### O=S(=O)(Nc1ccc[nH]1)c1cc2cccnc2c2ccccc12

conformer	shape	energy above the lowest (kJ/mol)
1	O1-S2-N4-C5 -173°; S2-N4-C5-C6 108°; O1-S2-C10-C11 -138°	0.00
2	O1-S2-N4-C5 -48°; S2-N4-C5-C6 -109°; O1-S2-C10-C11 -142°	3.92
3	O1-S2-N4-C5 -166°; S2-N4-C5-C6 -84°; O1-S2-C10-C11 -139°	7.94